Bonds broken and formed (computed, gas phase, 298.15 K, bond dissociation enthalpies in kcal/mol, from a machine-learned potential, ±0.5 kcal/mol)

CSCN=CCF + O -> OCF + C=NCSC
Broken: C-C in CSCN=CCF 90.5, O-H in O 118.6
Formed: C-O in OCF 103.1, C-H in C=NCSC 97.7
ΔH = 209.1 - 200.8 = 8.3 kcal/mol

C#CC1CCC(CC)C1 + ClCl -> C#CC1CCC(Cl)(CC)C1 + Cl
Broken: C-H in C#CC1CCC(CC)C1 94.9, Cl-Cl in ClCl 57.8
Formed: C-Cl in C#CC1CCC(Cl)(CC)C1 84.1, H-Cl in Cl 103.0
ΔH = 152.7 - 187.1 = -34.4 kcal/mol

CC=CC=CC=O + Cl -> CC=CC=CCl + C=O
Broken: C-C in CC=CC=CC=O 99.4, Cl-H in Cl 103.0
Formed: C-Cl in CC=CC=CCl 96.2, C-H in C=O 88.1
ΔH = 202.4 - 184.3 = 18.1 kcal/mol

CN(CCC(=O)O)N=O + Cl -> CN(CCCl)N=O + O=CO
Broken: C-C in CN(CCC(=O)O)N=O 94.2, Cl-H in Cl 103.0
Formed: C-Cl in CN(CCCl)N=O 84.8, C-H in O=CO 98.4
ΔH = 197.2 - 183.2 = 14.0 kcal/mol

COCCCCC(C)=O + F -> COCCCCF + CC=O
Broken: C-C in COCCCCC(C)=O 84.1, F-H in F 136.3
Formed: C-F in COCCCCF 113.6, C-H in CC=O 89.1
ΔH = 220.4 - 202.7 = 17.7 kcal/mol